Bond strengths, computed (isolated molecules, 298.15 K, some bonds left out, ±1.9 kJ/mol)

**C#CCC(=O)CF**

bond: radicals formed | bond dissociation enthalpy (kJ/mol)
- C-H: [C]#CCC(=O)CF + hydrogen atom, [H] | 559
- C-C: [C]#C + [CH2]C(=O)CF | 485
- C-F: C#CCC([CH2])=O + fluorine atom, [F] | 429
- C-H: C#CCC(=O)[CH]F + hydrogen atom, [H] | 380
- C-H: C#C[CH]C(=O)CF + hydrogen atom, [H] | 352
- C-C: C#CC[C]=O + [CH2]F | 348
- C-C: C#C[CH2] + O=[C]CF | 301

**O=C(CF)C[N+](=O)[O-]**

- C-F: [CH2]C(=O)C[N+](=O)[O-] + fluorine atom, [F] | 429
- C-H: O=C([CH][N+](=O)[O-])CF + hydrogen atom, [H] | 406
- C-H: O=C([CH]F)C[N+](=O)[O-] + hydrogen atom, [H] | 382
- C-C: O=[C]C[N+](=O)[O-] + [CH2]F | 351
- C-C: O=[C]CF + [CH2][N+](=O)[O-] | 337
- C-N: [CH2]C(=O)CF + O=[N+][O-] | 207

**CCCC(N)C#N**

- C-C: CCC[CH]N + [C]#N | 474
- N-H: CCCC([NH])C#N + hydrogen atom, [H] | 429
- C-H: [CH2]CCC(N)C#N + hydrogen atom, [H] | 426
- C-H: CC[CH]C(N)C#N + hydrogen atom, [H] | 422
- C-H: C[CH]CC(N)C#N + hydrogen atom, [H] | 414
- C-C: ethyl radical, [CH2]C + [CH2]C(N)C#N | 380
- C-C: methyl radical, [CH3] + [CH2]CC(N)C#N | 375
- C-H: CCC[C](N)C#N + hydrogen atom, [H] | 348
- C-N: CCC[CH]C#N + amino radical, [NH2] | 327
- C-C: [CH2]CC + N#C[CH]N | 312

**CNC(=O)OC**

- N-H: C[N]C(=O)OC + hydrogen atom, [H] | 449
- C-N: C[NH] + CO[C]=O | 424
- C-O: CN[C]=O + methoxy radical, C[O] | 415
- C-H: [CH2]OC(=O)NC + hydrogen atom, [H] | 414
- C-N: methyl radical, [CH3] + COC([NH])=O | 397
- C-H: [CH2]NC(=O)OC + hydrogen atom, [H] | 393
- C-O: CNC([O])=O + methyl radical, [CH3] | 365

**O=C(O)CO[N+](=O)[O-]**

- O-H: [O]C(=O)CO[N+](=O)[O-] + hydrogen atom, [H] | 470
- C-O: O=[C]CO[N+](=O)[O-] + hydroxyl radical, [OH] | 459
- C-C: O=[C]O + [CH2]O[N+](=O)[O-] | 373
- C-O: [CH2]C(=O)O + [O][N+](=O)[O-] | 314
- N-O: [O]CC(=O)O + O=[N+][O-] | 172

**CC(=O)NC(C)C#N**

- C-C: C[CH]NC(C)=O + [C]#N | 464
- N-H: CC(=O)[N]C(C)C#N + hydrogen atom, [H] | 456
- C-H: [CH2]C(C#N)NC(C)=O + hydrogen atom, [H] | 434
- C-H: [CH2]C(=O)NC(C)C#N + hydrogen atom, [H] | 413
- C-N: acetyl radical, C[C]=O + CC([NH])C#N | 406
- C-C: methyl radical, [CH3] + CC(C#N)N[C]=O | 376
- C-H: C[C](C#N)NC(C)=O + hydrogen atom, [H] | 361
- C-N: CC([NH])=O + C[CH]C#N | 356
- C-C: CC(=O)N[CH]C#N + methyl radical, [CH3] | 317